Reaction enthalpies from bond strengths (calculated, isolated molecules, 298.15 K, bond dissociation enthalpies in kJ/mol, machine-learned potential, ±2 kJ/mol)

C#CC1COC(C#C)C1 + hydrogen fluoride (F) -> C#CC1CC(F)CO1 + acetylene (C#C)
Broken: C-C in C#CC1COC(C#C)C1 511.9, F-H in hydrogen fluoride (F) 570.3
Formed: C-F in C#CC1CC(F)CO1 469.7, C-H in acetylene (C#C) 557.2
ΔH = 1082.2 - 1026.9 = 55.3 kJ/mol

C=CCC=NC + chloromethane (CCl) -> methane (C) + C=CCC=NCCl
Broken: H-C in C=CCC=NC 372.6, C-Cl in chloromethane (CCl) 349.7
Formed: H-C in methane (C) 438.0, C-Cl in C=CCC=NCCl 300.3
ΔH = 722.3 - 738.3 = -16.0 kJ/mol

N#CC=N + water (O) -> N#CC=NO + hydrogen ([H][H])
Broken: N-H in N#CC=N 390.7, O-H in water (O) 496.4
Formed: N-O in N#CC=NO 274.7, H-H in hydrogen ([H][H]) 435.4
ΔH = 887.1 - 710.1 = 177.0 kJ/mol

O=CCCC(=O)C1CO1 + chlorine (ClCl) -> O=C(CCl)C1CO1 + O=CCCl
Broken: C-C in O=CCCC(=O)C1CO1 330.9, Cl-Cl in chlorine (ClCl) 242.0
Formed: C-Cl in O=C(CCl)C1CO1 309.1, C-Cl in O=CCCl 312.3
ΔH = 572.9 - 621.4 = -48.5 kJ/mol